## Computed conformers (isolated molecules, atoms numbered as in the SMILES, hydrogens last, ±0.1 kcal/mol)

### CC(=O)C[C@@H]([SiH3])C(=O)O

conformer: shape | ΔE (kcal/mol)
1: C1-C2-C4-C5 -151°; C2-C4-C5-Si6 -54°; C4-C5-C7-O8 -10°; C5-C7-O9-H19 178° | 0.00
2: C1-C2-C4-C5 167°; C2-C4-C5-Si6 172°; C4-C5-C7-O8 -21°; C5-C7-O9-H19 179° | 0.69
3: C1-C2-C4-C5 161°; C2-C4-C5-Si6 172°; C4-C5-C7-O8 -16°; C5-C7-O9-H19 180° | 0.70
4: C1-C2-C4-C5 168°; C2-C4-C5-Si6 177°; C4-C5-C7-O8 159°; C5-C7-O9-H19 -179° | 2.33

### CC(=O)CC[C@@H](B(O)O)C(=O)O

1: C1-C2-C4-C5 93°; C2-C4-C5-C6 59°; C4-C5-C6-B7 57°; C5-C6-B7-O8 93°; C6-B7-O8-H21 3°; hydrogen bond O8-H···O11 1.98 Å; hydrogen bond O9-H···O3 1.91 Å | 0.00
2: C1-C2-C4-C5 -179°; C2-C4-C5-C6 -176°; C4-C5-C6-B7 173°; C5-C6-B7-O8 173°; C6-B7-O8-H21 -4° | 3.99
3: C1-C2-C4-C5 -95°; C2-C4-C5-C6 -179°; C4-C5-C6-B7 177°; C5-C6-B7-O8 84°; C6-B7-O8-H21 4°; hydrogen bond O8-H···O11 2.07 Å | 4.64
4: C1-C2-C4-C5 -35°; C2-C4-C5-C6 -81°; C4-C5-C6-B7 65°; C5-C6-B7-O8 87°; C6-B7-O8-H21 4° | 6.20
5: C1-C2-C4-C5 84°; C2-C4-C5-C6 59°; C4-C5-C6-B7 159°; C5-C6-B7-O8 122°; C6-B7-O8-H21 -180° | 6.73